Deprotonation enthalpies, calculated (isolated molecules, 298.15 K, machine-learned potential, ±0.02 eV)

N#CC1C(CF)CCCC1CCO:

ion formed: atom, deprotonation enthalpy (eV)
N#CC1C(CF)CCCC1CC[O-]: O, 15.721
N#C[C-]1C(CF)CCCC1CCO: C, 15.860

C=CC(C=O)C1CC1:

C=C[C-](C=O)C1CC1: C, 15.057

NS(=O)(=O)c1coc(COc2cncc3cn[nH]c23)n1:

NS(=O)(=O)c1coc(COc2cncc3cn[n-]c23)n1: N, 14.073
[NH-]S(=O)(=O)c1coc(COc2cncc3cn[nH]c23)n1: N, 14.438

O=C(O)CNBr:

O=C([O-])CNBr: O, 14.428

CS(=O)(=O)c1cc(-c2cccs2)n[nH]1:

CS(=O)(=O)c1cc(-c2cccs2)n[n-]1: N, 14.232
[CH2-]S(=O)(=O)c1cc(-c2cccs2)n[nH]1: C, 15.304